Computed conformers of O=CCCCc1ccc(C(F)(F)F)cc1 (isolated molecules, atoms numbered as in the SMILES, hydrogens last, ±0.004 eV)

| conformer | shape | ΔE (eV) |
| --- | --- | --- |
| 1 | O1-C2-C3-C4 -2°; C2-C3-C4-C5 -68°; C3-C4-C5-C6 -58°; C4-C5-C6-C7 -70°; C8-C9-C10-F11 -150° | 0.000 |
| 2 | O1-C2-C3-C4 -6°; C2-C3-C4-C5 -72°; C3-C4-C5-C6 178°; C4-C5-C6-C7 92°; C8-C9-C10-F11 -152° | 0.010 |
| 3 | O1-C2-C3-C4 -1°; C2-C3-C4-C5 -179°; C3-C4-C5-C6 -61°; C4-C5-C6-C7 109°; C8-C9-C10-F11 153° | 0.021 |
| 4 | O1-C2-C3-C4 109°; C2-C3-C4-C5 -66°; C3-C4-C5-C6 -64°; C4-C5-C6-C7 -82°; C8-C9-C10-F11 -145° | 0.028 |
| 5 | O1-C2-C3-C4 118°; C2-C3-C4-C5 178°; C3-C4-C5-C6 -62°; C4-C5-C6-C7 103°; C8-C9-C10-F11 151° | 0.061 |